## Reaction thermochemistry (computed, gas phase, 298.15 K, ±0.03 eV)

reaction: type; reaction enthalpy (eV); ΔG (eV)
CN(C)CC#CCCN + ClCl ⇌ CN(C)CC#CCC(N)Cl + Cl: chlorination of a saturated carbon; -1.541; -1.493
CN(C)CC#CCCN + [H][H] ⇌ CN(C)CC=CCCN: hydrogenation of the C#C bond to C=C; -1.695; -1.300
CN(C)CC#CCCN + C ⇌ CC#CCN(C)C + CCN: exchange of groups with methane; 0.144; 0.025
CN(C)CC#CCCN + ClCl ⇌ CN(CCl)CC#CCCN + Cl: chlorination of a saturated carbon; -1.463; -1.425
CN(C)CC#CCCN + C ⇌ C#CCN(C)C + CCCN: exchange of groups with methane; 0.328; 0.251
CN(C)CC#CCS + ClCl ⇌ CN(C)CC#CC(S)Cl + Cl: chlorination of a saturated carbon; -1.096; -1.060
CN(C)CC#CCS + C ⇌ CC#CCS + CN(C)C: exchange of groups with methane; 0.117; 0.035
CN(C)CC#CCS + C ⇌ C#CCS + CCN(C)C: exchange of groups with methane; 0.276; 0.210
CN(C)CC#CCS + [H][H] ⇌ CN(C)CC=CCS: hydrogenation of the C#C bond to C=C; -1.815; -1.409
CN(C)CC#CCS + ClCl ⇌ CN(C)C(Cl)C#CCS + Cl: chlorination of a saturated carbon; -1.401; -1.380
CN(C)CC#CCS(C)(=O)=O + ClCl ⇌ CN(C)CC#CCS(=O)(=O)CCl + Cl: chlorination of a saturated carbon; -1.004; -0.965
CN(C)CC#CCS(C)(=O)=O + [H][H] ⇌ CN(C)CC=CCS(C)(=O)=O: hydrogenation of the C#C bond to C=C; -1.808; -1.415
CN(C)CC#CCS(C)(=O)=O + C ⇌ CC#CCN(C)C + CS(C)(=O)=O: exchange of groups with methane; 0.056; -0.064
CN(C)CC#CCS(C)(=O)=O + ClCl ⇌ CN(C)C(Cl)C#CCS(C)(=O)=O + Cl: chlorination of a saturated carbon; -1.423; -1.394
CN(C)CC#CCS(C)(=O)=O + C ⇌ CC#CCS(C)(=O)=O + CN(C)C: exchange of groups with methane; 0.133; 0.027